# Computed effects of one substituent (isolated molecules, 298.15 K, ±0.5 kcal/mol)

## Bond dissociation enthalpy

substituent	molecule	product	bond dissociation enthalpy (kcal/mol)
hydroxy	CC(C)(O)Cc1ccccc1	[CH3] + C[C](O)Cc1ccccc1	86.2
nitro	CC(C)(Cc1ccccc1)[N+](=O)[O-]	[CH3] + C[C](Cc1ccccc1)[N+](=O)[O-]	84.9
bromo	CC(C)(Br)Cc1ccccc1	[CH3] + C[C](Br)Cc1ccccc1	88.3
methoxycarbonyl	COC(=O)C(C)(C)Cc1ccccc1	COC(=O)[C](C)Cc1ccccc1 + [CH3]	80.4
phenyl	CC(C)(Cc1ccccc1)c1ccccc1	[CH3] + C[C](Cc1ccccc1)c1ccccc1	76.4

substituent	molecule	product	bond dissociation enthalpy (kcal/mol)
carbamoyl	NC(=O)CCON=O	NC(=O)[CH]CON=O + [H]	96.1
bromo	O=NOCCBr	O=NOC[CH]Br + [H]	99.3
trifluoromethyl	O=NOCCC(F)(F)F	O=NOC[CH]C(F)(F)F + [H]	103.5
acetamido	CC(=O)NCCON=O	CC(=O)N[CH]CON=O + [H]	94.4
H	CCON=O	[CH2]CON=O + [H]	102.8

## Deprotonation enthalpy

substituent	molecule	product	deprotonation enthalpy (kcal/mol)
nitro	NC(=O)N[N+](=O)[O-]	[NH-]C(=O)N[N+](=O)[O-]	344.3
4-pyridyl	NC(=O)Nc1ccncc1	[NH-]C(=O)Nc1ccncc1	345.5
isopropyl	CC(C)NC(N)=O	CC(C)NC([NH-])=O	362.2
2-oxopropyl	CC(=O)CNC(N)=O	CC(=O)CNC([NH-])=O	355.5
tert-butyl	CC(C)(C)NC(N)=O	CC(C)(C)NC([NH-])=O	361.6